**Geometry of FC(F)[C@@H](Cl)Cc1cccs1, C7H7ClF2S (calculated, gas phase, Å, at the energy minimum)**

Rotational constants (GHz): 1.312, 0.595, 0.471

18
FC(F)[C@@H](Cl)Cc1cccs1
C -0.884 1.248 -0.371
H 1.378 -0.867 -1.728
C 1.314 -0.293 1.673
S -1.526 -0.989 -1.408
H -2.926 2.081 -0.177
H 2.721 -1.129 0.328
C -2.783 0.108 -1.038
C 1.641 -1.009 0.379
H -0.299 2.065 0.027
H -3.807 -0.154 -1.242
H 0.247 -0.250 1.883
H 1.715 0.660 -0.929
C -2.299 1.260 -0.485
F 1.944 -0.888 2.709
Cl 0.948 -2.647 0.472
F 1.794 0.979 1.592
C 1.139 -0.262 -0.854
C -0.318 0.089 -0.831